Calculated electron affinities of radicals (gas phase, 298.15 K, machine-learned potential, ±0.6 kcal/mol)

| radical | anion | electron affinity (kcal/mol) |
| --- | --- | --- |
| C#CCC([O])[Si](C)(C)C | C#CCC([O-])[Si](C)(C)C | 43.3 |
| O=C([CH]C1CCCCC1)c1ccccn1 | O=C([CH-]C1CCCCC1)c1ccccn1 | 46.0 |
| [CH2]C(=O)Nc1csc(OC(C)=O)n1 | [CH2-]C(=O)Nc1csc(OC(C)=O)n1 | 47.9 |
| CC(=O)[N]c1csc(OC(C)=O)n1 | CC(=O)[N-]c1csc(OC(C)=O)n1 | 68.9 |
| [C]#CCC(O)[Si](C)(C)C | [C-]#CCC(O)[Si](C)(C)C | 75.8 |